Bond dissociation enthalpies (computed, gas phase, 298.15 K, machine-learned potential, ±3 kJ/mol)

**Oc1ccncc1S**

bond	radicals formed	bond dissociation enthalpy (kJ/mol)
C-O	hydroxyl radical ([OH]) + Sc1[c]ccnc1	484.5
C-H	Oc1[c]cncc1S + hydrogen atom ([H])	481.5
C-H	Oc1ccn[c]c1S + hydrogen atom ([H])	451.5
C-H	Oc1c[c]ncc1S + hydrogen atom ([H])	451.4
C-S	Oc1[c]cncc1 + sulfanyl radical ([SH])	382.0
O-H	[O]c1ccncc1S + hydrogen atom ([H])	371.2
S-H	Oc1ccncc1[S] + hydrogen atom ([H])	322.0

**CCNC[Si](C)(c1occ(CCO)c1N)C(C=O)C(C)(F)F**

bond	radicals formed	bond dissociation enthalpy (kJ/mol)
C-F	CCNC[Si](C)(c1occ(CCO)c1N)C(C=O)[C](C)F + fluorine atom ([F])	502.5
C-H	CCNC[Si](C)(c1o[c]c(CCO)c1N)C(C=O)C(C)(F)F + hydrogen atom ([H])	496.6
C-Si	CCNC[Si](C)C(C=O)C(C)(F)F + Nc1[c]occ1CCO	469.1
C-C	CCNC[Si](C)(c1oc[c]c1N)C(C=O)C(C)(F)F + [CH2]CO	464.9
C-N	CCNC[Si](C)(c1[c]c(CCO)co1)C(C=O)C(C)(F)F + amino radical ([NH2])	457.5
C-H	[CH2]C(F)(F)C(C=O)[Si](C)(CNCC)c1occ(CCO)c1N + hydrogen atom ([H])	433.7
O-H	CCNC[Si](C)(c1occ(CC[O])c1N)C(C=O)C(C)(F)F + hydrogen atom ([H])	428.6
C-H	[CH2][Si](CNCC)(c1occ(CCO)c1N)C(C=O)C(C)(F)F + hydrogen atom ([H])	420.8
C-H	[CH2]CNC[Si](C)(c1occ(CCO)c1N)C(C=O)C(C)(F)F + hydrogen atom ([H])	420.3
C-C	CCNC[Si](C)(c1occ(CCO)c1N)C(C=O)[C](F)F + methyl radical ([CH3])	402.5
C-O	[CH2]Cc1coc([Si](C)(CNCC)C(C=O)C(C)(F)F)c1N + hydroxyl radical ([OH])	397.0
N-H	CC[N]C[Si](C)(c1occ(CCO)c1N)C(C=O)C(C)(F)F + hydrogen atom ([H])	393.3
C-H	CCNC[Si](C)(c1occ(C[CH]O)c1N)C(C=O)C(C)(F)F + hydrogen atom ([H])	392.5
C-H	C[CH]NC[Si](C)(c1occ(CCO)c1N)C(C=O)C(C)(F)F + hydrogen atom ([H])	388.8
C-H	CCNC[Si](C)([C](C=O)C(C)(F)F)c1occ(CCO)c1N + hydrogen atom ([H])	386.7
C-Si	CCNC[Si](c1occ(CCO)c1N)C(C=O)C(C)(F)F + methyl radical ([CH3])	384.5
C-H	CCNC[Si](C)(c1occ(CCO)c1N)C([C]=O)C(C)(F)F + hydrogen atom ([H])	373.8
C-H	CCNC[Si](C)(c1occ([CH]CO)c1N)C(C=O)C(C)(F)F + hydrogen atom ([H])	373.6
N-H	CCNC[Si](C)(c1occ(CCO)c1[NH])C(C=O)C(C)(F)F + hydrogen atom ([H])	366.0
C-C	CCNC[Si](C)([CH]C=O)c1occ(CCO)c1N + C[C](F)F	361.0
C-H	CCN[CH][Si](C)(c1occ(CCO)c1N)C(C=O)C(C)(F)F + hydrogen atom ([H])	352.0
C-C	methyl radical ([CH3]) + [CH2]NC[Si](C)(c1occ(CCO)c1N)C(C=O)C(C)(F)F	349.3
C-Si	CCNC[Si](C)c1occ(CCO)c1N + CC(F)(F)[CH]C=O	348.9
C-Si	[CH2]NCC + C[Si](c1occ(CCO)c1N)C(C=O)C(C)(F)F	340.0
C-C	CCNC[Si](C)([CH]C(C)(F)F)c1occ(CCO)c1N + formyl radical ([CH]=O)	339.3
C-N	CC[NH] + [CH2][Si](C)(c1occ(CCO)c1N)C(C=O)C(C)(F)F	333.5
C-C	[CH2]c1coc([Si](C)(CNCC)C(C=O)C(C)(F)F)c1N + [CH2]O	325.4
C-N	ethyl radical ([CH2]C) + CC(F)(F)C(C=O)[Si](C)(C[NH])c1occ(CCO)c1N	325.3